**Reaction enthalpies from bond strengths (calculated, isolated molecules, 298.15 K, bond dissociation enthalpies in kJ/mol, ±2 kJ/mol)**

COCNC(=O)OCC(=O)O + [H][H] (hydrogen) -> O (water) + COCNC(=O)OCC=O
Broken: O-C in COCNC(=O)OCC(=O)O 458.1, H-H in [H][H] (hydrogen) 435.4
Formed: O-H in O (water) 496.4, C-H in COCNC(=O)OCC=O 375.6
ΔH = 893.5 - 872.0 = 21.5 kJ/mol

COCNC(=O)OCC(C)=O + Cl (hydrogen chloride) -> CC(=O)Cl (acetyl chloride) + COCNC(=O)OC
Broken: C-C in COCNC(=O)OCC(C)=O 345.6, Cl-H in Cl (hydrogen chloride) 431.1
Formed: C-Cl in CC(=O)Cl (acetyl chloride) 352.4, C-H in COCNC(=O)OC 415.4
ΔH = 776.7 - 767.8 = 8.9 kJ/mol